**Calculated bond dissociation enthalpy by substituent (isolated molecules, 298.15 K, machine-learned potential, ±0.5 kcal/mol)**

| substituent | molecule | product | bond dissociation enthalpy (kcal/mol) |
| --- | --- | --- | --- |
| vinyl | C=CCC(O)C(C)=O | C=C[CH]C(O)C(C)=O + [H] | 86.8 |
| phenyl | CC(=O)C(O)Cc1ccccc1 | CC(=O)C(O)[CH]c1ccccc1 + [H] | 88.9 |
| 4-chlorophenyl | CC(=O)C(O)Cc1ccc(Cl)cc1 | CC(=O)C(O)[CH]c1ccc(Cl)cc1 + [H] | 90.3 |
| formyl | CC(=O)C(O)CC=O | CC(=O)C(O)[CH]C=O + [H] | 91.1 |
| methoxycarbonyl | COC(=O)CC(O)C(C)=O | COC(=O)[CH]C(O)C(C)=O + [H] | 95.0 |
| hydroxy | CC(=O)C(O)CO | CC(=O)C(O)[CH]O + [H] | 95.4 |
| chloromethyl | CC(=O)C(O)CCCl | CC(=O)C(O)[CH]CCl + [H] | 98.4 |
| H | CC(=O)C(C)O | [CH2]C(O)C(C)=O + [H] | 102.2 |